## Conformers (computed, isolated molecules, atoms numbered as in the SMILES, hydrogens last, ±0.004 eV)

### CN1C[C@@H]2NC[C@H]([N+](=O)[O-])C[C@@H]2[C@@H]1Br

{"conformer": "1", "shape": "C6-C7-N8-O9 122°", "delta_e_ev": 0.000}
{"conformer": "2", "shape": "C6-C7-N8-O9 149°", "delta_e_ev": 0.133}
{"conformer": "3", "shape": "C6-C7-N8-O9 133°", "delta_e_ev": 0.240}

### C=C[C@@H](O/C=C/[SiH3])c1ccc(OC)cc1

{"conformer": "1", "shape": "C1-C2-C3-O4 0°; C2-C3-O4-C5 -165°; C3-O4-C5-C6 -1°; C2-C3-C8-C9 104°; C10-C11-O12-C13 0°", "delta_e_ev": 0.000}
{"conformer": "2", "shape": "C1-C2-C3-O4 0°; C2-C3-O4-C5 -165°; C3-O4-C5-C6 -2°; C2-C3-C8-C9 103°; C10-C11-O12-C13 180°", "delta_e_ev": 0.003}
{"conformer": "3", "shape": "C1-C2-C3-O4 -6°; C2-C3-O4-C5 -81°; C3-O4-C5-C6 6°; C2-C3-C8-C9 -50°; C10-C11-O12-C13 0°", "delta_e_ev": 0.030}
{"conformer": "4", "shape": "C1-C2-C3-O4 -131°; C2-C3-O4-C5 -167°; C3-O4-C5-C6 -176°; C2-C3-C8-C9 92°; C10-C11-O12-C13 180°", "delta_e_ev": 0.038}

### C=C[C@@H](O/C=C\[SiH3])c1ccc(OC)cc1

{"conformer": "1", "shape": "C1-C2-C3-O4 -131°; C2-C3-O4-C5 -168°; C3-O4-C5-C6 -163°; C2-C3-C8-C9 -83°; C10-C11-O12-C13 1°", "delta_e_ev": 0.000}
{"conformer": "2", "shape": "C1-C2-C3-O4 -2°; C2-C3-O4-C5 -171°; C3-O4-C5-C6 -165°; C2-C3-C8-C9 116°; C10-C11-O12-C13 1°", "delta_e_ev": 0.004}
{"conformer": "3", "shape": "C1-C2-C3-O4 -1°; C2-C3-O4-C5 -171°; C3-O4-C5-C6 -160°; C2-C3-C8-C9 109°; C10-C11-O12-C13 -1°", "delta_e_ev": 0.004}
{"conformer": "4", "shape": "C1-C2-C3-O4 123°; C2-C3-O4-C5 -171°; C3-O4-C5-C6 -166°; C2-C3-C8-C9 90°; C10-C11-O12-C13 -180°", "delta_e_ev": 0.016}
{"conformer": "5", "shape": "C1-C2-C3-O4 123°; C2-C3-O4-C5 -173°; C3-O4-C5-C6 -168°; C2-C3-C8-C9 96°; C10-C11-O12-C13 -179°", "delta_e_ev": 0.018}

### O=CCNCC(=O)O

{"conformer": "1", "shape": "O1-C2-C3-N4 -10°; C2-C3-N4-C5 159°; C3-N4-C5-C6 86°; N4-C5-C6-O7 -161°; C5-C6-O8-H15 -2°; hydrogen bond O8-H···N4 1.96 Å", "delta_e_ev": 0.000}
{"conformer": "2", "shape": "O1-C2-C3-N4 4°; C2-C3-N4-C5 69°; C3-N4-C5-C6 -165°; N4-C5-C6-O7 18°; C5-C6-O8-H15 -177°", "delta_e_ev": 0.012}
{"conformer": "3", "shape": "O1-C2-C3-N4 -11°; C2-C3-N4-C5 150°; C3-N4-C5-C6 71°; N4-C5-C6-O7 -10°; C5-C6-O8-H15 179°", "delta_e_ev": 0.032}
{"conformer": "4", "shape": "O1-C2-C3-N4 -11°; C2-C3-N4-C5 158°; C3-N4-C5-C6 -62°; N4-C5-C6-O7 151°; C5-C6-O8-H15 -178°", "delta_e_ev": 0.039}
{"conformer": "5", "shape": "O1-C2-C3-N4 12°; C2-C3-N4-C5 -159°; C3-N4-C5-C6 164°; N4-C5-C6-O7 -20°; C5-C6-O8-H15 177°", "delta_e_ev": 0.044}

15
O=CCNCC(=O)O conformer 1, 0.000 eV
O 1.6518 -1.8867 -1.6345
C 2.0263 -1.1631 -0.7454
C 1.0864 -0.3508 0.1013
N -0.2532 -0.3724 -0.4425
C -1.2890 -0.0326 0.5159
C -1.4877 1.4776 0.5966
O -2.0241 2.0224 1.5191
O -1.0315 2.1366 -0.4760
H 3.0938 -1.0804 -0.4865
H 1.1458 -0.7672 1.1191
H 1.4692 0.6715 0.1706
H -0.4156 -1.2579 -0.9016
H -1.0981 -0.3969 1.5282
H -2.2382 -0.4524 0.1839
H -0.6359 1.4523 -1.0483

15
O=CCNCC(=O)O conformer 2, 0.012 eV
O 0.0306 2.1206 1.1838
C 1.0400 2.0232 0.5309
C 1.5762 0.7130 -0.0027
N 0.7580 -0.4493 0.2232
C -0.4713 -0.4435 -0.5410
C -1.4161 -1.4758 0.0079
O -1.3330 -1.9840 1.0930
O -2.4105 -1.7438 -0.8591
H 1.6519 2.9148 0.2985
H 1.7627 0.8378 -1.0738
H 2.5617 0.5692 0.4510
H 0.5289 -0.5468 1.2045
H -0.2682 -0.6748 -1.5871
H -1.0149 0.5098 -0.5129
H -2.9962 -2.3702 -0.4161

15
O=CCNCC(=O)O conformer 3, 0.032 eV
O -2.3991 0.7251 2.0213
C -2.4301 0.6282 0.8184
C -1.2272 0.2996 -0.0171
N -0.0199 0.3638 0.7685
C 1.0324 -0.5222 0.3486
C 1.6567 -0.0854 -0.9534
O 1.2467 0.7721 -1.6867
O 2.7539 -0.8226 -1.2230
H -3.3733 0.7611 0.2638
H -1.4196 -0.7007 -0.4430
H -1.1873 0.9847 -0.8661
H -0.2550 0.2130 1.7405
H 1.8188 -0.5390 1.1016
H 0.7128 -1.5654 0.1993
H 3.0901 -0.5123 -2.0728

15
O=CCNCC(=O)O conformer 4, 0.039 eV
O -1.8367 -2.1523 -0.5419
C -1.3588 -1.4158 -1.3684
C -0.6930 -0.1123 -1.0313
N -0.9275 0.2565 0.3414
C 0.0455 1.1727 0.8793
C 1.4859 0.6897 0.9288
O 2.4525 1.4006 0.8600
O 1.5695 -0.6467 1.0963
H -1.3621 -1.6825 -2.4386
H -1.0676 0.6557 -1.7144
H 0.3714 -0.2564 -1.2855
H -1.0078 -0.5819 0.9016
H 0.0478 2.1025 0.3129
H -0.2295 1.4245 1.9047
H 2.5106 -0.8545 1.1552